**Conformers, calculated (isolated molecules, atoms numbered as in the SMILES, hydrogens last, machine-learned potential, ±0.1 kcal/mol)**

CC(=O)Nc1cccc2ccc(C=O)cc12

conformer,shape,ΔE (kcal/mol)
1,C1-C2-N4-C5 -179°; C2-N4-C5-C6 -2°; C11-C12-C13-O14 -180°,0.00
2,C1-C2-N4-C5 -169°; C2-N4-C5-C6 116°; C11-C12-C13-O14 1°,0.98
3,C1-C2-N4-C5 4°; C2-N4-C5-C6 -104°; C11-C12-C13-O14 1°,1.32
4,C1-C2-N4-C5 3°; C2-N4-C5-C6 56°; C11-C12-C13-O14 1°,1.39
5,C1-C2-N4-C5 4°; C2-N4-C5-C6 49°; C11-C12-C13-O14 -180°,2.46

CC(=O)Nc1cccc2ccc(CN)cc12

conformer,shape,ΔE (kcal/mol)
1,C1-C2-N4-C5 -176°; C2-N4-C5-C6 -9°; C11-C12-C13-N14 -160°; C12-C13-N14-H28 71°,0.00
2,C1-C2-N4-C5 -179°; C2-N4-C5-C6 -17°; C11-C12-C13-N14 50°; C12-C13-N14-H28 65°,0.57
3,C1-C2-N4-C5 176°; C2-N4-C5-C6 14°; C11-C12-C13-N14 71°; C12-C13-N14-H28 54°,0.78
4,C1-C2-N4-C5 7°; C2-N4-C5-C6 -102°; C11-C12-C13-N14 49°; C12-C13-N14-H28 -177°,1.19
5,C1-C2-N4-C5 0°; C2-N4-C5-C6 62°; C11-C12-C13-N14 55°; C12-C13-N14-H28 64°,1.39

CC(=O)Nc1cccc2ccc(N(C)C)cc12

conformer,shape,ΔE (kcal/mol)
1,C1-C2-N4-C5 -16°; C2-N4-C5-C6 104°; C11-C12-N13-C14 -171°,0.00
2,C1-C2-N4-C5 -13°; C2-N4-C5-C6 108°; C11-C12-N13-C14 46°,0.00
3,C1-C2-N4-C5 -180°; C2-N4-C5-C6 27°; C11-C12-N13-C14 -178°,0.13
4,C1-C2-N4-C5 -178°; C2-N4-C5-C6 2°; C11-C12-N13-C14 25°,0.31

CC(=O)Nc1cccc2ccc(N)cc12

conformer,shape,ΔE (kcal/mol)
1,C1-C2-N4-C5 -178°; C2-N4-C5-C6 -25°; C11-C12-N13-H25 159°,0.00
2,C1-C2-N4-C5 14°; C2-N4-C5-C6 -101°; C11-C12-N13-H25 30°,0.09
3,C1-C2-N4-C5 171°; C2-N4-C5-C6 -114°; C11-C12-N13-H25 30°,1.01

CC(=O)Nc1cccc2ccc(O)cc12

conformer,shape,ΔE (kcal/mol)
1,C1-C2-N4-C5 -13°; C2-N4-C5-C6 102°; C11-C12-O13-H25 -180°,0.00
2,C1-C2-N4-C5 -178°; C2-N4-C5-C6 -2°; C11-C12-O13-H25 0°,0.07
3,C1-C2-N4-C5 -170°; C2-N4-C5-C6 116°; C11-C12-O13-H25 -175°,0.72
4,C1-C2-N4-C5 7°; C2-N4-C5-C6 -100°; C11-C12-O13-H25 0°,1.10

CC(=O)Oc1ccc2cccc(C(=O)O)c2c1

conformer,shape,ΔE (kcal/mol)
1,C1-C2-O4-C5 -179°; C2-O4-C5-C6 63°; C11-C12-C13-O14 174°; C12-C13-O15-H26 179°,0.00
2,C1-C2-O4-C5 180°; C2-O4-C5-C6 -64°; C11-C12-C13-O14 20°; C12-C13-O15-H26 178°,1.56
3,C1-C2-O4-C5 -3°; C2-O4-C5-C6 105°; C11-C12-C13-O14 -163°; C12-C13-O15-H26 -178°,3.86
4,C1-C2-O4-C5 179°; C2-O4-C5-C6 128°; C11-C12-C13-O14 40°; C12-C13-O15-H26 2°,5.07
5,C1-C2-O4-C5 -2°; C2-O4-C5-C6 98°; C11-C12-C13-O14 22°; C12-C13-O15-H26 178°,5.44